# Calculated vibrations (gas phase, harmonic)

## CC(C)[C@@H]1O[C@@H]2C[C@@H](C(N)=O)N[C@@]21[Si](C)(C)C, C12H24N2O2Si

Frequencies (harmonic, cm-1): 34, 48, 53, 73, 83, 95, 121, 138, 146, 167, 173, 174, 189, 195, 200, 223, 229, 241, 254, 257, 278, 308, 330, 344, 400, 406, 470, 482, 533, 570, 608, 641, 658, 674, 676, 699, 702, 748, 758, 762, 819, 855, 860, 863, 867, 877, 898, 914, 934, 941, 971, 983, 1001, 1020, 1044, 1061, 1080, 1098, 1131, 1136, 1167, 1191, 1196, 1219, 1258, 1285, 1287, 1292, 1295, 1308, 1321, 1330, 1348, 1354, 1361, 1392, 1403, 1414, 1420, 1428, 1458, 1459, 1461, 1469, 1470, 1472, 1478, 1496, 1497, 1510, 1520, 1588, 1766, 2984, 3025, 3026, 3026, 3026, 3031, 3040, 3044, 3051, 3062, 3096, 3104, 3105, 3107, 3108, 3110, 3111, 3114, 3114, 3130, 3138, 3525, 3588, 3738
Zero-point energy: 926.0 kJ/mol
Entropy at 298.15 K (vibrations below 60 cm^-1 counted as 60): 619.0 J/(mol K)
Rotational constants (GHz): 0.477, 0.373, 0.277

## CC(C)[C@@H]1OC[C@@H](OC(F)(F)F)[C@@H](Cl)[C@@H]1OC(=O)c1nnsn1, C11H13ClF3N3O4S

Frequencies (harmonic, cm-1): 10, 21, 23, 42, 48, 54, 59, 74, 93, 138, 146, 164, 176, 194, 224, 237, 242, 252, 263, 290, 313, 328, 382, 392, 432, 445, 453, 480, 510, 525, 547, 554, 597, 608, 633, 660, 665, 688, 748, 774, 801, 809, 846, 874, 884, 894, 904, 936, 942, 970, 984, 1006, 1030, 1046, 1078, 1103, 1115, 1153, 1160, 1168, 1189, 1190, 1196, 1215, 1236, 1261, 1268, 1275, 1296, 1324, 1330, 1353, 1358, 1360, 1374, 1381, 1389, 1397, 1408, 1416, 1426, 1438, 1474, 1496, 1502, 1511, 1514, 1524, 1806, 2990, 3030, 3032, 3033, 3057, 3082, 3102, 3108, 3116, 3124, 3128, 3131, 3138
Zero-point energy: 676.9 kJ/mol
Entropy at 298.15 K (vibrations below 60 cm^-1 counted as 60): 655.7 J/(mol K)
Rotational constants (GHz): 0.246, 0.163, 0.121

## CC(C)[C@@H]1OC[C@@H](OC(F)(F)F)[C@H](Cl)[C@@H]1OC(=O)c1nnsn1, C11H13ClF3N3O4S

Frequencies (harmonic, cm-1): 19, 24, 29, 40, 44, 59, 66, 74, 93, 128, 154, 177, 184, 187, 221, 240, 247, 262, 275, 289, 301, 344, 389, 396, 407, 422, 449, 474, 483, 496, 548, 553, 611, 618, 635, 656, 683, 707, 737, 792, 803, 809, 854, 868, 887, 899, 909, 937, 944, 971, 980, 1007, 1027, 1052, 1093, 1093, 1119, 1149, 1160, 1183, 1196, 1200, 1210, 1215, 1230, 1253, 1267, 1287, 1301, 1318, 1321, 1335, 1341, 1351, 1360, 1370, 1381, 1402, 1408, 1413, 1430, 1442, 1486, 1497, 1504, 1509, 1516, 1528, 1812, 2948, 2997, 3030, 3032, 3050, 3087, 3103, 3107, 3109, 3122, 3130, 3137, 3143
Zero-point energy: 676.7 kJ/mol
Entropy at 298.15 K (vibrations below 60 cm^-1 counted as 60): 654.5 J/(mol K)
Rotational constants (GHz): 0.253, 0.161, 0.121

## CC(C)[C@@H]1OC[C@H](OC(F)(F)F)[C@@H](Cl)[C@H]1OC(=O)c1nnsn1, C11H13ClF3N3O4S

Frequencies (harmonic, cm-1): 16, 23, 26, 38, 46, 52, 58, 70, 91, 132, 148, 166, 177, 197, 217, 225, 246, 248, 268, 288, 301, 322, 373, 393, 440, 452, 479, 490, 500, 545, 549, 573, 606, 616, 631, 632, 664, 671, 759, 782, 796, 809, 848, 861, 883, 899, 910, 934, 954, 974, 989, 1004, 1016, 1036, 1066, 1084, 1105, 1141, 1160, 1171, 1189, 1193, 1202, 1222, 1238, 1255, 1268, 1278, 1308, 1322, 1328, 1349, 1363, 1371, 1377, 1382, 1395, 1408, 1411, 1418, 1428, 1430, 1477, 1493, 1497, 1502, 1515, 1522, 1804, 3001, 3027, 3038, 3040, 3053, 3096, 3101, 3111, 3113, 3123, 3127, 3130, 3142
Zero-point energy: 677.0 kJ/mol
Entropy at 298.15 K (vibrations below 60 cm^-1 counted as 60): 656.9 J/(mol K)
Rotational constants (GHz): 0.324, 0.129, 0.111

## CC(C)[C@@H]1OCC[C@@H]1C(=O)NC1CCC1, C12H21NO2

Frequencies (harmonic, cm-1): 23, 40, 61, 66, 81, 106, 135, 172, 187, 220, 230, 251, 254, 319, 341, 392, 405, 428, 466, 484, 551, 632, 649, 696, 748, 787, 795, 828, 852, 866, 906, 920, 929, 930, 939, 951, 956, 975, 997, 1009, 1023, 1047, 1061, 1084, 1116, 1146, 1158, 1188, 1197, 1201, 1218, 1230, 1246, 1249, 1253, 1261, 1269, 1274, 1285, 1299, 1312, 1326, 1334, 1357, 1361, 1384, 1398, 1407, 1422, 1431, 1482, 1492, 1496, 1500, 1501, 1514, 1518, 1523, 1530, 1566, 1738, 2949, 3028, 3028, 3030, 3045, 3050, 3053, 3076, 3079, 3100, 3106, 3110, 3111, 3121, 3124, 3125, 3128, 3131, 3135, 3142, 3558
Zero-point energy: 844.6 kJ/mol
Entropy at 298.15 K (vibrations below 60 cm^-1 counted as 60): 526.4 J/(mol K)
Rotational constants (GHz): 0.796, 0.417, 0.378

## CC(C)[C@@H]1OCC[C@H]1C(=O)NC1CCC1, C12H21NO2

Frequencies (harmonic, cm-1): 12, 25, 35, 62, 80, 102, 150, 168, 211, 217, 231, 242, 254, 291, 330, 380, 386, 438, 453, 481, 489, 612, 625, 664, 734, 770, 788, 797, 856, 880, 919, 928, 931, 933, 953, 956, 973, 982, 994, 1023, 1040, 1062, 1081, 1099, 1122, 1141, 1158, 1165, 1186, 1200, 1206, 1219, 1242, 1253, 1254, 1259, 1262, 1276, 1281, 1300, 1316, 1333, 1344, 1358, 1370, 1388, 1405, 1414, 1419, 1430, 1482, 1491, 1492, 1495, 1497, 1511, 1517, 1520, 1523, 1551, 1739, 2990, 3018, 3022, 3030, 3033, 3050, 3050, 3056, 3075, 3077, 3100, 3105, 3112, 3113, 3120, 3126, 3129, 3133, 3137, 3143, 3636
Zero-point energy: 843.4 kJ/mol
Entropy at 298.15 K (vibrations below 60 cm^-1 counted as 60): 529.9 J/(mol K)
Rotational constants (GHz): 1.073, 0.321, 0.268